Computed deprotonation enthalpies (isolated molecules, 298.15 K, ±1.9 kJ/mol):

NCOC(=O)C(O)O

ion formed	atom	deprotonation enthalpy (kJ/mol)
NCOC(=O)C([O-])O	O	1485.0
NCOC(=O)[C-](O)O	C	1555.3

O=[N+]([O-])OC=CCO

ion formed	atom	deprotonation enthalpy (kJ/mol)
O=[N+]([O-])OC=CC[O-]	O	1514.9

NCCC=CC(=O)CN

ion formed	atom	deprotonation enthalpy (kJ/mol)
N[CH-]C(=O)C=CCCN	C	1497.1
[NH-]CC(=O)C=CCCN	N	1586.0
[NH-]CCC=CC(=O)CN	N	1608.5

OCC1CC(F)CO1

ion formed	atom	deprotonation enthalpy (kJ/mol)
[O-]CC1CC(F)CO1	O	1538.2

N#CN1CC(N)CC1=O

ion formed	atom	deprotonation enthalpy (kJ/mol)
N#CN1CC(N)[CH-]C1=O	C	1467.2
N#CN1CC([NH-])CC1=O	N	1549.9